Isomers (computed, gas phase, 298.15 K)

C13H20N2O3Si (±0.04 eV)

isomer	relative enthalpy (eV)
CC(C)c1c(NO[Si](C)(C)CO)cnc2occc12	0.000
CCO[C@@H](COc1cc2cnoc2cn1)[Si](C)(C)C	1.035
C=C[C@@H](OCC)[Si](C)(C)c1cnnc(C(=O)OC)c1	1.059

C10H9N5O2 (±0.03 eV)

isomer	relative enthalpy (eV)
O=C(O[C@@H]1CNc2nccnc21)c1c[nH]cn1	0.000
COc1nccnc1NC(=O)c1ccncn1	0.092
CC(=O)Nc1cccc(C(=O)c2c[nH]nn2)n1	0.366
O=C(Nc1cnccc1/C=N/O)n1cccn1	1.464
O=C(O)Cc1ccc(/N=N/c2c[nH]nn2)cc1	1.655
CC(=O)Nc1ccc(/N=N/c2ncno2)cc1	2.022
O=C(c1nnno1)[C@@H]1CCCc2cncnc21	2.124

C11H16O2 (±0.02 eV)

isomer	relative enthalpy (eV)
OCC(CO)CCc1ccccc1	0.000
CC(=O)O[C@@H]1C=CCC[C@@H]1C1CC1	0.527
C#CCC(=O)CCC(=O)C(C)(C)C	1.330
CC(=O)O[C@@H]1C[C@@H]1/C=C/C1CCC1	1.695
O=C(CC1CCC1)C(=O)CC1CC1	1.709
C#CCC(=O)/C=C/[C@@H](O)C(C)(C)C	2.023
C=C[C@@H](CCO)OC/C=C/C#CC	3.022
C#CC/C=C/CO[C@@H](C=C)COC	3.857

C8H13O2P (±0.02 eV)

isomer	relative enthalpy (eV)
CC(=O)CC(=O)/C=C/P(C)C	0.000
CC(=O)O/C=C\C=C\P(C)C	0.069
C=C(C)C(=O)CC(=O)P(C)C	0.080
CC(=O)[C@@H](C=O)/C=C\P(C)C	0.350
COC(=O)C=C=CCP(C)C	0.783
C#CC[C@@H](OC(C)=O)P(C)C	0.831
CC#CCC(=O)OCP(C)C	0.871
C=C(CO/C=C/C=O)P(C)C	1.124

C9H15N (±0.009 eV)

isomer	relative enthalpy (eV)
C=C[C@H]1CC[C@@H]2N[C@@H]2CC1	0.000
C=C[C@@H]1CC[C@@H]2N[C@@H]2CC1	0.013
C=CC1CC[C@@H]2N[C@H]2CC1	0.678

C7H11NO3 (±0.009 eV)

isomer	relative enthalpy (eV)
C=C[C@@H](N)O/C=C\OC(C)=O	0.000
C=C[C@@H](N)O/C=C/OC(C)=O	0.045

C8H8O (±0.008 eV)

isomer	relative enthalpy (eV)
C=C/C=C(\C#CC)C=O	0.000
C=C/C=C(/C#CC)C=O	0.126

C14H21FN2O (±0.03 eV)

isomer	relative enthalpy (eV)
CCc1c(N)ncc2c1[C@@H](F)[C@@H]2[C@](C)(CC)CO	0.000
CCC(=O)[C@@H]1N[C@@H]2CCCC[C@@]21/C=N/C1(F)CC1	1.252